Computed bonds broken and formed (gas phase, 298.15 K, bond dissociation enthalpies in kcal/mol, from a machine-learned potential, ±0.5 kcal/mol)

NC(=O)C1CCC(=O)C(Br)C1 + S → NS + O=CC1CCC(=O)C(Br)C1; broken N-C in NC(=O)C1CCC(=O)C(Br)C1 99.5, S-H in S 90.9; formed N-S in NS 66.6, C-H in O=CC1CCC(=O)C(Br)C1 89.8; ΔH 190.4 - 156.4 = 34.0 kcal/mol